# Electron affinities of radicals (computed, isolated molecules, 298.15 K, from a machine-learned potential, ±2 kJ/mol)

| radical | anion | electron affinity (kJ/mol) |
| --- | --- | --- |
| CSN1CC[C](C#N)CC1=O | CSN1CC[C-](C#N)CC1=O | 176 |
| CSN1CCC(C#N)[CH]C1=O | CSN1CCC(C#N)[CH-]C1=O | 221 |
| CSN1CCC(C(C)(C)C)[CH]C1=O | CSN1CCC(C(C)(C)C)[CH-]C1=O | 168 |
| CSN1CCC(C(C)C)[CH]C1=O | CSN1CCC(C(C)C)[CH-]C1=O | 159 |
| CSN1CCC(C(F)(F)F)[CH]C1=O | CSN1CCC(C(F)(F)F)[CH-]C1=O | 209 |